Effects of one substituent (calculated, gas phase, 298.15 K, ±2 kJ/mol)

Bond dissociation enthalpy

substituent,molecule,product,bond dissociation enthalpy (kJ/mol)
cyclopropyl,NCC#CCC1CC1,[CH2]N + [C]#CCC1CC1,487
methoxycarbonyl,COC(=O)CC#CCN,[C]#CCC(=O)OC + [CH2]N,492
cyano,N#CCC#CCN,[C]#CCC#N + [CH2]N,494
methylthio,CSCC#CCN,[C]#CCSC + [CH2]N,488
methoxy,COCC#CCN,[C]#CCOC + [CH2]N,487
tert-butyl,CC(C)(C)CC#CCN,[C]#CCC(C)(C)C + [CH2]N,486
trifluoromethyl,NCC#CCC(F)(F)F,[CH2]N + [C]#CCC(F)(F)F,493
acetyl,CC(=O)CC#CCN,[C]#CCC(C)=O + [CH2]N,489

substituent,molecule,product,bond dissociation enthalpy (kJ/mol)
hydroxymethyl,O=C(OCBr)C(O)CO,[O]C(=O)C(O)CO + [CH2]Br,375
vinyl,C=CC(O)C(=O)OCBr,C=CC(O)C([O])=O + [CH2]Br,369
isopropyl,CC(C)C(O)C(=O)OCBr,CC(C)C(O)C([O])=O + [CH2]Br,372
H,O=C(CO)OCBr,[O]C(=O)CO + [CH2]Br,373
ethyl,CCC(O)C(=O)OCBr,CCC(O)C([O])=O + [CH2]Br,371
methylthio,CSC(O)C(=O)OCBr,CSC(O)C([O])=O + [CH2]Br,347
methylsulfonyl,CS(=O)(=O)C(O)C(=O)OCBr,CS(=O)(=O)C(O)C([O])=O + [CH2]Br,378
carboxy,O=C(O)C(O)C(=O)OCBr,[O]C(=O)C(O)C(=O)O + [CH2]Br,370

Deprotonation enthalpy

substituent,molecule,product,deprotonation enthalpy (kJ/mol)
peroxycarboxy,O=C(CCCCO)OO,O=C([CH-]CCCO)OO,1456
carboxy,O=C(O)CCCCO,O=C(O)[CH-]CCCO,1494
acetyl,CC(=O)CCCCO,CC(=O)[CH-]CCCO,1477
nitro,O=[N+]([O-])CCCCO,O=[N+]([O-])[CH-]CCCO,1480
cyano,N#CCCCCO,N#C[CH-]CCCO,1558
methylsulfonyl,CS(=O)(=O)CCCCO,CS(=O)(=O)[CH-]CCCO,1506
carbamoyl,NC(=O)CCCCO,NC(=O)[CH-]CCCO,1519
formyl,O=CCCCCO,O=C[CH-]CCCO,1468